## Electron affinities of radicals, calculated (isolated molecules, 298.15 K, ±2 kJ/mol)

radical: anion, electron affinity (kJ/mol)
[O]C(=O)OCCl: O=C([O-])OCCl, 408.6
CC(C)C1=CC([N+](=O)[O-])=N[N]1: CC(C)c1cc([N+](=O)[O-])n[n-]1, 376.5